Computed bonds broken and formed (gas phase, 298.15 K, bond dissociation enthalpies in kJ/mol, machine-learned potential, ±1.8 kJ/mol)

OCCBr + CCl -> C + OCC(Cl)Br; broken H-C in OCCBr 419.9, C-Cl in CCl 349.7; formed H-C in C 438.0, C-Cl in OCC(Cl)Br 341.6; ΔH 769.6 - 779.6 = -10.0 kJ/mol